Computed conformers (isolated molecules, atoms numbered as in the SMILES, hydrogens last, from a machine-learned potential, ±0.4 kJ/mol)

CNc1onnc1N(N)C(=O)Nc1nc(Cl)nnc1N(C)C:

conformer: shape, ΔE (kJ/mol)
- 1: C1-N2-C3-O4 -11°; N6-C7-N8-N9 -31°; C7-N8-N9-H27 -66°; C7-N8-C10-O11 4°; N8-C10-N12-C13 -166°; hydrogen bond N2-H···O11 1.97 Å, 0.00
- 2: C1-N2-C3-O4 -12°; N6-C7-N8-N9 -29°; C7-N8-N9-H27 52°; C7-N8-C10-O11 6°; N8-C10-N12-C13 177°; hydrogen bond N2-H···O11 1.96 Å, 1.77
- 3: C1-N2-C3-O4 10°; N6-C7-N8-N9 39°; C7-N8-N9-H27 -60°; C7-N8-C10-O11 -2°; N8-C10-N12-C13 166°; hydrogen bond N2-H···O11 1.99 Å, 7.14
- 4: C1-N2-C3-O4 -12°; N6-C7-N8-N9 146°; C7-N8-N9-H27 -107°; C7-N8-C10-O11 -153°; N8-C10-N12-C13 -176°; hydrogen bond N9-H···O11 2.08 Å; hydrogen bond N12-H···N6 2.14 Å, 13.69

CNc1sccc1C(=O)SCCOc1ccccc1:

- 1: C1-N2-C3-S4 -3°; C6-C7-C8-O9 180°; C7-C8-S10-C11 179°; C8-S10-C11-C12 -80°; S10-C11-C12-O13 -174°; hydrogen bond N2-H···O9 1.97 Å, 0.00
- 2: C1-N2-C3-S4 2°; C6-C7-C8-O9 -180°; C7-C8-S10-C11 179°; C8-S10-C11-C12 -81°; S10-C11-C12-O13 -66°; hydrogen bond N2-H···O9 1.98 Å, 4.26
- 3: C1-N2-C3-S4 -3°; C6-C7-C8-O9 179°; C7-C8-S10-C11 178°; C8-S10-C11-C12 -81°; S10-C11-C12-O13 -66°; hydrogen bond N2-H···O9 1.98 Å, 4.34
- 4: C1-N2-C3-S4 4°; C6-C7-C8-O9 -177°; C7-C8-S10-C11 -174°; C8-S10-C11-C12 73°; S10-C11-C12-O13 59°; hydrogen bond N2-H···O9 1.97 Å, 9.05
- 5: C1-N2-C3-S4 4°; C6-C7-C8-O9 -179°; C7-C8-S10-C11 -179°; C8-S10-C11-C12 -178°; S10-C11-C12-O13 -178°; hydrogen bond N2-H···O9 1.97 Å, 11.89

CNc1scnc1N[C@H](Br)C(C)=O:

- 1: C1-N2-C3-S4 69°; N6-C7-N8-C9 -35°; C7-N8-C9-Br10 -67°; N8-C9-C11-C12 -159°, 0.00
- 2: C1-N2-C3-S4 -65°; N6-C7-N8-C9 -29°; C7-N8-C9-Br10 -67°; N8-C9-C11-C12 -159°, 1.18
- 3: C1-N2-C3-S4 -57°; N6-C7-N8-C9 155°; C7-N8-C9-Br10 -64°; N8-C9-C11-C12 -160°, 3.88
- 4: C1-N2-C3-S4 -69°; N6-C7-N8-C9 49°; C7-N8-C9-Br10 59°; N8-C9-C11-C12 -44°, 22.00

CNc1snnc1C[C@H]1CCC[C@H](CCO)C1:

- 1: C1-N2-C3-S4 -15°; N6-C7-C8-C9 91°; C7-C8-C9-C10 176°; C12-C13-C14-C15 148°; C13-C14-C15-O16 62°; C8 on C9 axial; C14 on C13 equatorial; hydrogen bond O16-H···N6 2.12 Å, 0.00
- 2: C1-N2-C3-S4 -19°; N6-C7-C8-C9 -101°; C7-C8-C9-C10 63°; C12-C13-C14-C15 177°; C13-C14-C15-O16 -61°; C8 on C9 axial; C14 on C13 equatorial, 10.97
- 3: C1-N2-C3-S4 -13°; N6-C7-C8-C9 81°; C7-C8-C9-C10 67°; C12-C13-C14-C15 61°; C13-C14-C15-O16 61°; C8 on C9 axial; C14 on C13 equatorial, 11.06
- 4: C1-N2-C3-S4 -20°; N6-C7-C8-C9 -102°; C7-C8-C9-C10 62°; C12-C13-C14-C15 173°; C13-C14-C15-O16 -174°; C8 on C9 axial; C14 on C13 equatorial, 12.13
- 5: C1-N2-C3-S4 -109°; N6-C7-C8-C9 -73°; C7-C8-C9-C10 164°; C12-C13-C14-C15 141°; C13-C14-C15-O16 61°; C8 on C9 axial; C14 on C13 equatorial, 12.87

CNc1snnc1C[C@H]1CCC[C@@H](CCO)C1:

- 1: C1-N2-C3-S4 -15°; N6-C7-C8-C9 82°; C7-C8-C9-C10 64°; C12-C13-C14-C15 -64°; C13-C14-C15-O16 -175°; C8 on C9 equatorial; C14 on C13 equatorial, 0.00
- 2: C1-N2-C3-S4 -14°; N6-C7-C8-C9 83°; C7-C8-C9-C10 64°; C12-C13-C14-C15 -172°; C13-C14-C15-O16 172°; C8 on C9 equatorial; C14 on C13 equatorial, 0.80
- 3: C1-N2-C3-S4 -20°; N6-C7-C8-C9 -100°; C7-C8-C9-C10 64°; C12-C13-C14-C15 -62°; C13-C14-C15-O16 -172°; C8 on C9 equatorial; C14 on C13 equatorial, 1.34
- 4: C1-N2-C3-S4 21°; N6-C7-C8-C9 89°; C7-C8-C9-C10 -61°; C12-C13-C14-C15 -63°; C13-C14-C15-O16 -173°; C8 on C9 equatorial; C14 on C13 equatorial, 2.30
- 5: C1-N2-C3-S4 -21°; N6-C7-C8-C9 -88°; C7-C8-C9-C10 -65°; C12-C13-C14-C15 -174°; C13-C14-C15-O16 173°; C8 on C9 equatorial; C14 on C13 equatorial, 2.33

CNc1snnc1/N=N/c1cnc(C(C)C)[nH]1:

- 1: C1-N2-C3-S4 0°; N6-C7-N8-N9 180°; N8-N9-C10-C11 180°; N12-C13-C14-C15 -72°; hydrogen bond N2-H···N9 2.03 Å, 0.00
- 2: C1-N2-C3-S4 -17°; N6-C7-N8-N9 0°; N8-N9-C10-C11 -179°; N12-C13-C14-C15 -54°, 28.47
- 3: C1-N2-C3-S4 -15°; N6-C7-N8-N9 -1°; N8-N9-C10-C11 2°; N12-C13-C14-C15 -59°, 32.47
- 4: C1-N2-C3-S4 15°; N6-C7-N8-N9 4°; N8-N9-C10-C11 1°; N12-C13-C14-C15 88°, 33.41